Computed tautomeric equilibria (isolated molecules, 298.15 K, ±3 kJ/mol)

tautomer A,tautomer B,ΔH (A to B) (kJ/mol),ΔG (A to B) (kJ/mol),B at equilibrium (%)
CC1CCCCC1NC(=O)N=c1cn[nH]o1,CC1CCCCC1NC(=O)Nc1cnno1,-78.3,-80.7,>99
CC1CCCCC1N=C(O)N=c1cn[nH]o1,CC1CCCCC1NC(=O)Nc1cnno1,-152.9,-156.7,>99
CC1CCCCC1N=C(O)Nc1cnno1,CC1CCCCC1NC(=O)Nc1cnno1,-66.3,-67.6,>99
CC1CCCCC1NC(O)=Nc1cnno1,CC1CCCCC1NC(=O)Nc1cnno1,-32.0,-34.0,>99